Calculated conformers (isolated molecules, atoms numbered as in the SMILES, hydrogens last, from a machine-learned potential, ±0.1 kcal/mol)

O=CCCC(=O)c1ccco1

| conformer | shape | relative energy (kcal/mol) |
| --- | --- | --- |
| 1 | O1-C2-C3-C4 10°; C2-C3-C4-C5 70°; C3-C4-C5-O6 11°; C4-C5-C7-C8 180° | 0.00 |
| 2 | O1-C2-C3-C4 1°; C2-C3-C4-C5 -180°; C3-C4-C5-O6 0°; C4-C5-C7-C8 180° | 0.56 |
| 3 | O1-C2-C3-C4 -9°; C2-C3-C4-C5 -70°; C3-C4-C5-O6 -14°; C4-C5-C7-C8 -2° | 1.21 |
| 4 | O1-C2-C3-C4 1°; C2-C3-C4-C5 -179°; C3-C4-C5-O6 0°; C4-C5-C7-C8 0° | 1.52 |
| 5 | O1-C2-C3-C4 -3°; C2-C3-C4-C5 179°; C3-C4-C5-O6 97°; C4-C5-C7-C8 177° | 1.80 |

C#CC(=O)CC(=O)C#CC

| conformer | shape | relative energy (kcal/mol) |
| --- | --- | --- |
| 1 | C2-C3-C5-C6 -61°; C3-C5-C6-O7 130° | 0.00 |
| 2 | C2-C3-C5-C6 -59°; C3-C5-C6-O7 124° | 0.00 |
| 3 | C2-C3-C5-C6 -70°; C3-C5-C6-O7 -8° | 0.31 |
| 4 | C2-C3-C5-C6 176°; C3-C5-C6-O7 110° | 0.40 |
| 5 | C2-C3-C5-C6 177°; C3-C5-C6-O7 110° | 0.42 |

C#CC(=O)CC(=O)C(=O)OC

| conformer | shape | relative energy (kcal/mol) |
| --- | --- | --- |
| 1 | C2-C3-C5-C6 -173°; C3-C5-C6-O7 -120°; C5-C6-C8-O9 22°; C6-C8-O10-C11 180° | 0.00 |
| 2 | C2-C3-C5-C6 -32°; C3-C5-C6-O7 125°; C5-C6-C8-O9 -5°; C6-C8-O10-C11 -180° | 1.36 |
| 3 | C2-C3-C5-C6 73°; C3-C5-C6-O7 7°; C5-C6-C8-O9 4°; C6-C8-O10-C11 -180° | 1.41 |
| 4 | C2-C3-C5-C6 178°; C3-C5-C6-O7 120°; C5-C6-C8-O9 160°; C6-C8-O10-C11 178° | 1.53 |